Calculated bond dissociation enthalpies (gas phase, 298.15 K, ±0.5 kcal/mol)

C#CCCOP(=O)(O)O

bond  radicals formed             bond dissociation enthalpy (kcal/mol)
C-C   C#C[CH2] + [CH2]OP(=O)(O)O  80.2
C-H   C#C[CH]COP(=O)(O)O + [H]    91.2
C-O   C#CC[CH2] + [O]P(=O)(O)O    94.7
C-H   C#CC[CH]OP(=O)(O)O + [H]    100.0
O-P   C#CCC[O] + O=[P](O)O        113.3
O-H   C#CCCOP([O])(=O)O + [H]     115.1
O-P   C#CCCO[P](=O)O + [OH]       124.1
C-C   [C]#C + [CH2]COP(=O)(O)O    126.5
C-H   [C]#CCCOP(=O)(O)O + [H]     133.5

C#CCOP(=O)(O)O

bond  radicals formed          bond dissociation enthalpy (kcal/mol)
C-O   C#C[CH2] + [O]P(=O)(O)O  78.1
C-H   C#C[CH]OP(=O)(O)O + [H]  88.3
O-P   C#CC[O] + O=[P](O)O      112.5
O-H   C#CCOP([O])(=O)O + [H]   115.2
C-C   [C]#C + [CH2]OP(=O)(O)O  121.7
O-P   C#CCO[P](=O)O + [OH]     123.5
C-H   [C]#CCOP(=O)(O)O + [H]   133.9

C=CCCOP(=O)(O)O

bond  radicals formed             bond dissociation enthalpy (kcal/mol)
C-C   [CH2]C=C + [CH2]OP(=O)(O)O  76.1
C-H   C=C[CH]COP(=O)(O)O + [H]    86.9
C-O   [CH2]CC=C + [O]P(=O)(O)O    93.7
C-H   C=CC[CH]OP(=O)(O)O + [H]    99.1
C-C   [CH]=C + [CH2]COP(=O)(O)O   101.4
C-H   C=[C]CCOP(=O)(O)O + [H]     108.3
C-H   [CH]=CCCOP(=O)(O)O + [H]    111.1
O-P   C=CCC[O] + O=[P](O)O        113.0
O-H   C=CCCOP([O])(=O)O + [H]     114.9
O-P   C=CCCO[P](=O)O + [OH]       123.5

CC#CCOP(=O)(O)O

bond  radicals formed            bond dissociation enthalpy (kcal/mol)
C-O   [CH2]C#CC + [O]P(=O)(O)O   78.9
C-H   CC#C[CH]OP(=O)(O)O + [H]   89.3
C-H   [CH2]C#CCOP(=O)(O)O + [H]  91.8
O-P   CC#CC[O] + O=[P](O)O       112.9
O-H   CC#CCOP([O])(=O)O + [H]    115.2
C-C   [C]#CC + [CH2]OP(=O)(O)O   122.3
O-P   CC#CCO[P](=O)O + [OH]      123.6
C-C   [CH3] + [C]#CCOP(=O)(O)O   127.2

CC(=O)CCOP(=O)(O)O

bond  radicals formed                bond dissociation enthalpy (kcal/mol)
C-C   [CH3] + O=[C]CCOP(=O)(O)O      88.9
C-C   C[C]=O + [CH2]COP(=O)(O)O      88.9
C-C   [CH2]C(C)=O + [CH2]OP(=O)(O)O  89.5
C-H   CC(=O)[CH]COP(=O)(O)O + [H]    95.2
C-H   [CH2]C(=O)CCOP(=O)(O)O + [H]   97.2
C-O   [CH2]CC(C)=O + [O]P(=O)(O)O    97.6
C-H   CC(=O)C[CH]OP(=O)(O)O + [H]    98.4
O-H   CC(=O)CCOP([O])(=O)O + [H]     117.5
O-P   CC(=O)CC[O] + O=[P](O)O        117.6
O-P   CC(=O)CCO[P](=O)O + [OH]       125.8

CC(=O)COP(=O)(O)O

bond  radicals formed              bond dissociation enthalpy (kcal/mol)
C-C   C[C]=O + [CH2]OP(=O)(O)O     86.3
C-C   [CH3] + O=[C]COP(=O)(O)O     88.4
C-H   CC(=O)[CH]OP(=O)(O)O + [H]   89.3
C-O   [CH2]C(C)=O + [O]P(=O)(O)O   89.5
C-H   [CH2]C(=O)COP(=O)(O)O + [H]  96.7
O-P   CC(=O)C[O] + O=[P](O)O       115.5
O-H   CC(=O)COP([O])(=O)O + [H]    117.1
O-P   CC(=O)CO[P](=O)O + [OH]      125.6